**Conformers (computed, gas phase, atoms numbered as in the SMILES, hydrogens last, ±0.4 kJ/mol)**

C=C(C)C/N=C/[N+](=O)[O-]:

{"conformer": "1", "shape": "C1-C2-C4-N5 -122°; C2-C4-N5-C6 124°; N5-C6-N7-O8 2°", "relative_energy_kj_per_mol": 0.0}
{"conformer": "2", "shape": "C1-C2-C4-N5 4°; C2-C4-N5-C6 -117°; N5-C6-N7-O8 -2°", "relative_energy_kj_per_mol": 1.8}
{"conformer": "3", "shape": "C1-C2-C4-N5 -123°; C2-C4-N5-C6 -121°; N5-C6-N7-O8 175°", "relative_energy_kj_per_mol": 3.4}

C=C/C=N\CC(C)=O:

{"conformer": "1", "shape": "C1-C2-C3-N4 -180°; C3-N4-C5-C6 -172°; N4-C5-C6-C7 -19°", "relative_energy_kj_per_mol": 0.0}
{"conformer": "2", "shape": "C1-C2-C3-N4 -180°; C3-N4-C5-C6 -177°; N4-C5-C6-C7 -3°", "relative_energy_kj_per_mol": 0.2}
{"conformer": "3", "shape": "C1-C2-C3-N4 -178°; C3-N4-C5-C6 -146°; N4-C5-C6-C7 -29°", "relative_energy_kj_per_mol": 0.3}
{"conformer": "4", "shape": "C1-C2-C3-N4 -177°; C3-N4-C5-C6 -85°; N4-C5-C6-C7 -58°", "relative_energy_kj_per_mol": 1.2}
{"conformer": "5", "shape": "C1-C2-C3-N4 41°; C3-N4-C5-C6 -104°; N4-C5-C6-C7 -54°", "relative_energy_kj_per_mol": 11.3}